Bond dissociation enthalpies (computed, gas phase, 298.15 K, ±0.5 kcal/mol):

O=C1CCC(F)CC1CO

bond	radicals formed	bond dissociation enthalpy (kcal/mol)
C-C	O=C1[CH]CC(F)CC1 + [CH2]O	81.3
C-H	O=C1CCC(F)C[C]1CO + [H] (hydrogen atom)	91.3
C-H	O=C1[CH]CC(F)CC1CO + [H] (hydrogen atom)	92.8
C-H	O=C1CCC(F)CC1[CH]O + [H] (hydrogen atom)	95.8
C-O	[CH2]C1CC(F)CCC1=O + [OH] (hydroxyl radical)	97.0
C-H	O=C1CC[C](F)CC1CO + [H] (hydrogen atom)	100.0
C-H	O=C1C[CH]C(F)CC1CO + [H] (hydrogen atom)	100.0
C-H	O=C1CCC(F)[CH]C1CO + [H] (hydrogen atom)	100.3
O-H	[O]CC1CC(F)CCC1=O + [H] (hydrogen atom)	107.6
C-F	O=C1CC[CH]CC1CO + [F] (fluorine atom)	115.4

FC(F)(F)CSCC(F)(F)F

bond	radicals formed	bond dissociation enthalpy (kcal/mol)
C-S	[CH2]C(F)(F)F + FC(F)(F)C[S]	75.0
C-C	F[C](F)F + [CH2]SCC(F)(F)F	92.2
C-H	FC(F)(F)[CH]SCC(F)(F)F + [H] (hydrogen atom)	96.3
C-F	[F] (fluorine atom) + F[C](F)CSCC(F)(F)F	125.8

CC(C)(C)c1ccnc(CO)n1

bond	radicals formed	bond dissociation enthalpy (kcal/mol)
C-C	[CH3] (methyl radical) + C[C](C)c1ccnc(CO)n1	76.4
C-H	CC(C)(C)c1ccnc([CH]O)n1 + [H] (hydrogen atom)	80.5
C-O	[CH2]c1nccc(C(C)(C)C)n1 + [OH] (hydroxyl radical)	86.3
C-C	C[C](C)C (tert-butyl radical) + OCc1n[c]ccn1	97.0
C-C	CC(C)(C)c1ccn[c]n1 + [CH2]O	99.8
C-H	[CH2]C(C)(C)c1ccnc(CO)n1 + [H] (hydrogen atom)	102.5
C-H	CC(C)(C)c1c[c]nc(CO)n1 + [H] (hydrogen atom)	106.7
O-H	CC(C)(C)c1ccnc(C[O])n1 + [H] (hydrogen atom)	109.2
C-H	CC(C)(C)c1[c]cnc(CO)n1 + [H] (hydrogen atom)	113.8